Computed positions (Å) and forces (eV/Å, ±0.009), distorted molecules. Atoms in the order of the SMILES, hydrogens last

## CO/C(CCO)=N/CNC(C)=O

Energy above the relaxed shape: 0.458 eV

C1: at (-2.743, -2.099, 1.420); force (-0.390, 0.684, -1.833)
O2: at (-2.494, -0.754, 0.941); force (-0.148, -0.159, -0.175)
C3: at (-1.220, -0.473, 0.570); force (0.457, -0.869, 0.507)
C4: at (-1.104, 0.946, 0.128); force (-0.218, 0.456, 0.836)
C5: at (-0.798, 1.928, 1.284); force (-0.391, -1.680, 0.056)
O6: at (0.464, 1.707, 1.804); force (1.762, 0.046, 0.005)
N7: at (-0.338, -1.389, 0.683); force (0.301, 0.205, -0.388)
C8: at (1.087, -1.109, 0.378); force (-0.716, 0.660, 2.196)
N9: at (1.380, -0.772, -0.952); force (0.279, 0.246, -2.104)
C10: at (1.906, 0.439, -1.330); force (-0.436, -3.749, -2.712)
C11: at (2.312, 0.536, -2.774); force (0.060, -0.937, -1.618)
O12: at (2.075, 1.331, -0.595); force (0.540, 3.623, 3.033)
H13: at (-3.798, -2.116, 1.681); force (0.081, -0.053, -0.156)
H14: at (-2.141, -2.256, 2.254); force (0.967, -0.482, 1.442)
H15: at (-2.474, -2.827, 0.631); force (-0.303, 0.363, 0.484)
H16: at (-2.076, 1.218, -0.227); force (-0.529, 0.216, -0.614)
H17: at (-0.353, 1.080, -0.634); force (0.015, -0.041, -0.233)
H18: at (-1.493, 1.765, 2.118); force (-0.006, 0.105, -0.316)
H19: at (-0.901, 2.917, 0.923); force (-0.246, 1.179, -0.437)
H20: at (1.139, 1.775, 1.088); force (-0.759, 0.007, 0.582)
H21: at (1.632, -2.016, 0.632); force (-0.043, 0.092, 0.192)
H22: at (1.414, -0.247, 1.036); force (-0.122, -1.193, -0.752)
H23: at (1.305, -1.484, -1.679); force (0.009, 0.449, 0.574)
H24: at (2.019, 1.501, -3.194); force (-0.195, -0.192, 0.179)
H25: at (1.910, -0.303, -3.439); force (0.454, 1.155, 0.964)
H26: at (3.412, 0.520, -2.869); force (-0.427, -0.134, 0.290)

Bond to hydrogen, length, relaxed length, force on H away from its neighbour:
C1–H13 1.087 1.085 -0.115
C1–H14 1.040 1.087 1.788
C1–H15 1.107 1.087 -0.657
C4–H16 1.070 1.091 0.739
C4–H17 1.078 1.085 0.170
C5–H18 1.098 1.088 -0.252
C5–H19 1.058 1.093 1.275
O6–H20 0.986 0.968 -0.941
C8–H21 1.088 1.088 -0.053
C8–H22 1.133 1.085 -1.380
N9–H23 1.020 1.004 -0.723
C11–H24 1.092 1.086 -0.186
C11–H25 1.144 1.088 -1.568
C11–H26 1.104 1.089 -0.448

## O=C(O)CC[C@H](F)[N+](=O)[O-]

Energy above the relaxed shape: 4.801 eV

O1: at (-0.953, 1.903, 0.007); force (6.278, -1.120, -3.174)
C2: at (0.240, 1.627, -0.508); force (-3.258, 2.525, 1.799)
O3: at (0.861, 2.338, -1.524); force (3.075, -9.090, 3.858)
C4: at (1.205, 0.490, 0.065); force (-9.441, 1.989, -2.180)
C5: at (0.356, -0.217, 1.011); force (-3.738, -2.070, 4.021)
C6: at (-1.012, -0.945, 0.515); force (2.607, -0.947, 0.050)
F7: at (-1.569, -1.787, 1.474); force (0.342, 2.043, -0.789)
N8: at (-0.686, -1.934, -0.578); force (3.408, 2.392, -7.714)
O9: at (-0.362, -1.448, -1.897); force (-2.326, 0.972, 4.633)
O10: at (-0.279, -3.037, -0.509); force (-0.737, -2.349, 3.322)
H11: at (0.518, 3.082, -1.740); force (-4.324, 7.553, -1.975)
H12: at (1.385, -0.012, -0.771); force (1.478, -2.659, -3.277)
H13: at (1.927, 0.858, 0.540); force (6.144, 3.190, 3.243)
H14: at (0.987, -0.980, 1.444); force (-0.138, -0.430, 0.639)
H15: at (-0.218, 0.425, 1.950); force (2.228, -1.367, -2.683)
H16: at (-1.494, -0.086, 0.066); force (-1.598, -0.630, 0.228)

Bond to hydrogen, length, relaxed length, force on H away from its neighbour:
O3–H11 0.847 0.965 8.887
C4–H12 0.992 1.090 4.377
C4–H13 0.939 1.091 7.612
C5–H14 1.081 1.089 0.479
C5–H15 1.274 1.090 -3.670
C6–H16 1.082 1.086 0.117

## OB(O)[C@H]1C[C@@H]1Br

Energy above the relaxed shape: 2.939 eV

O1: at (-2.472, 0.417, 0.093); force (-4.934, 2.985, -0.390)
B2: at (-1.346, -0.084, 0.390); force (6.356, -0.491, -1.917)
O3: at (-1.035, -1.081, 1.229); force (-0.466, -0.387, 0.555)
C4: at (-0.078, 0.414, -0.449); force (2.163, -3.315, 3.207)
C5: at (1.346, 0.259, 0.392); force (1.616, 9.753, -12.088)
C6: at (1.129, -0.562, -0.674); force (-0.661, -2.507, -2.429)
Br7: at (2.064, -0.339, -2.394); force (-0.169, -0.025, 0.765)
H8: at (-2.399, 1.312, -0.308); force (-0.217, -1.386, 0.265)
H9: at (-1.819, -1.288, 1.715); force (-0.609, -0.684, 0.745)
H10: at (0.004, 1.240, -1.052); force (-0.103, 1.644, -1.428)
H11: at (1.384, 0.141, 1.256); force (0.039, -3.179, 13.313)
H12: at (2.074, 1.257, 0.205); force (-1.981, -2.587, 0.154)
H13: at (1.200, -1.617, -0.384); force (-1.034, 0.180, -0.752)

Bond to hydrogen, length, relaxed length, force on H away from its neighbour:
O1–H8 0.983 0.957 -1.386
O3–H9 0.945 0.960 1.038
C4–H10 1.026 1.082 2.155
C5–H11 0.873 1.080 13.610
C5–H12 1.249 1.079 -3.244
C6–H13 1.096 1.077 -0.439

## CS(=O)(=O)C(=O)/C=C\[C@H](O)C(N)=O

Energy above the relaxed shape: 4.667 eV

C1: at (2.435, 1.997, -1.661); force (6.209, -2.114, 0.583)
S2: at (2.760, 0.413, -0.931); force (-14.664, 0.110, -10.997)
O3: at (3.405, 0.366, 0.178); force (9.432, 0.345, 12.307)
O4: at (2.750, -0.585, -1.923); force (1.987, -1.103, -1.855)
C5: at (0.954, 0.109, -0.389); force (-2.137, 4.742, -0.060)
O6: at (0.075, 1.037, -0.536); force (2.769, -2.729, 0.049)
C7: at (0.689, -1.141, 0.273); force (5.962, 2.973, -6.027)
C8: at (-0.246, -1.347, 1.023); force (-7.146, -5.908, 7.910)
C9: at (-1.315, -0.497, 1.533); force (-4.264, 1.842, 0.530)
O10: at (-1.808, -0.758, 2.828); force (0.098, -1.134, 0.875)
C11: at (-2.735, -0.683, 0.713); force (2.455, 0.943, -3.001)
N12: at (-2.582, -0.165, -0.604); force (-5.426, -2.537, 1.632)
O13: at (-3.709, -1.247, 1.174); force (0.788, 0.634, -0.287)
H14: at (2.176, 2.669, -0.968); force (-0.505, 2.360, 2.961)
H15: at (1.877, 2.170, -2.457); force (-3.011, -0.757, -3.500)
H16: at (3.471, 2.156, -2.051); force (-0.411, 0.713, 0.426)
H17: at (1.398, -1.789, -0.080); force (1.414, -2.380, -0.062)
H18: at (-0.359, -2.481, 1.549); force (0.351, 3.066, -1.512)
H19: at (-1.157, 0.609, 1.537); force (0.490, -0.889, -0.555)
H20: at (-2.734, -1.133, 2.746); force (1.445, 0.438, -0.129)
H21: at (-3.606, -0.244, -1.121); force (4.071, 0.866, 1.232)
H22: at (-1.782, 0.415, -0.765); force (0.095, 0.518, -0.520)

Bond to hydrogen, length, relaxed length, force on H away from its neighbour:
C1–H14 0.999 1.084 3.771
C1–H15 0.987 1.085 4.391
C1–H16 1.118 1.088 -0.428
C7–H17 1.023 1.082 2.508
C8–H18 1.255 1.084 -3.435
C9–H19 1.117 1.091 -0.813
O10–H20 1.002 0.971 -1.488
N12–H21 1.150 1.004 -4.239
N12–H22 1.001 1.006 0.460

## C=C[C@H](C#N)C[SiH3]

Energy above the relaxed shape: 0.692 eV

C1: at (-0.416, 0.763, 2.639); force (1.370, -1.065, -2.397)
C2: at (0.374, 0.121, 1.730); force (-1.714, 1.493, -0.194)
C3: at (0.373, 0.359, 0.210); force (1.534, -0.423, 1.196)
C4: at (-0.515, 1.377, -0.185); force (-4.255, 7.250, -1.638)
N5: at (-1.194, 2.360, -0.464); force (3.309, -5.224, 1.376)
C6: at (0.040, -0.872, -0.559); force (-0.409, -2.873, 0.695)
Si7: at (0.181, -0.865, -2.415); force (-0.343, 2.610, -0.511)
H8: at (-0.354, 0.521, 3.654); force (0.073, -0.315, 1.298)
H9: at (-1.123, 1.503, 2.328); force (-0.214, 0.371, -0.160)
H10: at (1.054, -0.657, 1.947); force (0.601, -0.647, 0.785)
H11: at (1.404, 0.633, -0.061); force (-0.226, 0.329, 0.055)
H12: at (0.709, -1.705, -0.205); force (-0.427, 0.625, -0.191)
H13: at (-0.974, -1.193, -0.213); force (0.569, 0.078, -0.586)
H14: at (-0.863, 0.123, -2.955); force (0.670, -0.562, 0.289)
H15: at (-0.135, -2.105, -3.024); force (0.010, -1.169, -0.268)
H16: at (1.535, -0.311, -2.832); force (-0.547, -0.477, 0.251)

Bond to hydrogen, length, relaxed length, force on H away from its neighbour:
C1–H8 1.045 1.080 1.338
C1–H9 1.070 1.081 0.445
C2–H10 1.056 1.084 1.025
C3–H11 1.101 1.094 -0.143
C6–H12 1.126 1.093 -0.776
C6–H13 1.118 1.093 -0.720
Si7–H14 1.535 1.472 -0.919
Si7–H15 1.417 1.476 1.136
Si7–H16 1.521 1.478 -0.729

## N[C@H]1CCC=C[C@H]1CCl

Energy above the relaxed shape: 0.152 eV

N1: at (1.334, -0.188, 1.241); force (-0.031, 0.022, 0.018)
C2: at (0.937, 0.463, -0.004); force (0.009, 0.043, -0.094)
C3: at (1.189, -0.483, -1.173); force (0.009, 0.001, -0.027)
C4: at (0.358, -1.755, -1.040); force (0.016, 0.013, -0.012)
C5: at (-1.060, -1.449, -0.662); force (0.002, -0.008, 0.016)
C6: at (-1.461, -0.248, -0.236); force (0.020, 0.083, -0.060)
C7: at (-0.531, 0.925, -0.058); force (-0.239, 1.327, -1.720)
C8: at (-0.967, 1.694, 1.176); force (-0.020, 0.087, -0.116)
Cl9: at (0.051, 3.138, 1.460); force (0.000, -0.001, 0.013)
H10: at (1.394, 0.487, 1.991); force (0.000, -0.005, -0.009)
H11: at (0.655, -0.887, 1.518); force (-0.003, -0.009, -0.003)
H12: at (1.574, 1.339, -0.114); force (0.001, 0.001, -0.001)
H13: at (0.920, 0.028, -2.101); force (0.002, -0.007, 0.015)
H14: at (2.249, -0.726, -1.218); force (-0.010, 0.001, 0.004)
H15: at (0.373, -2.315, -1.977); force (0.001, -0.001, 0.009)
H16: at (0.802, -2.417, -0.290); force (-0.006, -0.002, -0.002)
H17: at (-1.788, -2.248, -0.742); force (0.001, 0.001, 0.003)
H18: at (-2.508, -0.095, 0.006); force (-0.002, 0.009, 0.002)
H19: at (-0.647, 1.667, -1.001); force (0.231, -1.524, 1.966)
H20: at (-0.896, 1.083, 2.072); force (0.008, -0.023, -0.007)
H21: at (-1.987, 2.053, 1.071); force (0.011, -0.008, 0.007)

Bond to hydrogen, length, relaxed length, force on H away from its neighbour:
N1–H10 1.011 1.011 -0.010
N1–H11 1.013 1.013 0.007
C2–H12 1.089 1.089 0.001
C3–H13 1.093 1.093 -0.017
C3–H14 1.088 1.088 -0.010
C4–H15 1.092 1.092 -0.007
C4–H16 1.094 1.094 -0.003
C5–H17 1.084 1.084 -0.002
C6–H18 1.085 1.085 0.004
C7–H19 1.206 1.097 -2.498
C8–H20 1.087 1.087 0.008
C8–H21 1.086 1.086 -0.014